Relaxed molecules: calculated positions (Å); atoms in the order of the SMILES, hydrogens last

**C=CC[C@@H]1C[C@H]1/C=C\C(F)F**

23
C=CC[C@@H]1C[C@H]1/C=C\C(F)F
C 0.16 -0.91 2.90
C -0.32 0.25 2.45
C -1.52 0.36 1.56
C -1.17 0.99 0.23
C -1.91 0.58 -1.01
C -0.48 0.13 -0.80
C 0.56 0.74 -1.64
C 1.73 0.20 -2.02
C 2.20 -1.15 -1.65
F 3.44 -1.07 -1.09
F 2.33 -1.93 -2.76
H -0.32 -1.85 2.66
H 1.04 -0.94 3.53
H 0.18 1.17 2.71
H -2.30 0.97 2.04
H -1.95 -0.63 1.39
H -0.84 2.02 0.27
H -2.69 -0.17 -0.90
H -2.09 1.32 -1.77
H -0.35 -0.91 -0.52
H 0.35 1.75 -1.97
H 2.41 0.76 -2.64
H 1.56 -1.69 -0.95

C7=C8 Z: C6 and C9 on the same side

**CC(C)(C)C[C@@](N)(O)S**

24
CC(C)(C)C[C@@](N)(O)S
C 1.12 1.48 0.62
C 0.35 0.82 -0.53
C -0.36 1.91 -1.32
C 1.33 0.11 -1.46
C -0.77 -0.12 -0.03
C -0.49 -1.35 0.84
N -1.69 -2.15 1.06
O 0.43 -2.16 0.17
S 0.08 -0.84 2.52
H 1.78 2.25 0.21
H 1.73 0.76 1.16
H 0.44 1.96 1.33
H -0.92 1.49 -2.16
H -1.06 2.47 -0.70
H 0.36 2.62 -1.73
H 2.02 0.84 -1.88
H 1.91 -0.64 -0.93
H 0.81 -0.38 -2.28
H -1.27 -0.52 -0.92
H -1.51 0.48 0.51
H -2.11 -2.36 0.16
H -2.36 -1.64 1.62
H 0.44 -3.00 0.64
H -0.27 -2.01 3.08